Calculated positions (Å), relaxed molecules. Atoms in the order of the SMILES, hydrogens last

c1ccc(O[C@H](c2ccccc2)[C@H]2CO2)cc1

C6 [C@H]: H21, C7, C13 anticlockwise seen from O5

atom x y z
C1 -0.447 1.427 -4.015
C2 -0.272 0.187 -3.419
C3 0.157 0.080 -2.096
C4 0.419 1.238 -1.373
O5 0.849 1.261 -0.074
C6 1.178 0.026 0.541
C7 -0.035 -0.773 0.950
C8 -1.278 -0.163 1.099
C9 -2.379 -0.911 1.505
C10 -2.242 -2.269 1.770
C11 -1.001 -2.880 1.622
C12 0.097 -2.135 1.210
C13 2.064 0.414 1.706
C14 1.596 0.436 3.087
O15 2.413 -0.636 2.596
C16 0.242 2.490 -1.963
C17 -0.188 2.580 -3.276
H18 -0.781 1.498 -5.039
H19 -0.475 -0.715 -3.978
H20 0.260 -0.896 -1.647
H21 1.789 -0.570 -0.145
H22 -1.381 0.893 0.890
H23 -3.342 -0.432 1.614
H24 -3.097 -2.849 2.086
H25 -0.889 -3.936 1.825
H26 1.064 -2.608 1.102
H27 2.885 1.064 1.423
H28 2.087 1.087 3.799
H29 0.573 0.160 3.303
H30 0.453 3.372 -1.377
H31 -0.319 3.554 -3.726

C=CO[C@H](/C=C/CC(C)=O)N(C)C

C4 [C@H]: H17, C5, N11 anticlockwise seen from O3
C5=C6 E: C4 and C7 on opposite sides

atom x y z
C1 2.163 1.317 1.325
C2 1.945 0.075 1.759
O3 1.339 -0.944 1.100
C4 1.175 -0.821 -0.323
C5 -0.096 -0.110 -0.688
C6 -0.938 0.449 0.177
C7 -2.184 1.158 -0.239
C8 -2.248 2.598 0.241
C9 -3.428 3.402 -0.245
O10 -1.406 3.070 0.971
N11 1.234 -2.115 -0.933
C12 0.198 -3.029 -0.473
C13 2.550 -2.720 -0.805
H14 2.674 2.005 1.979
H15 1.818 1.682 0.371
H16 2.251 -0.245 2.745
H17 2.030 -0.249 -0.699
H18 -0.287 -0.066 -1.755
H19 -0.722 0.411 1.236
H20 -2.302 1.148 -1.326
H21 -3.070 0.656 0.164
H22 -4.358 2.880 -0.025
H23 -3.426 4.379 0.226
H24 -3.370 3.516 -1.328
H25 -0.780 -2.561 -0.569
H26 0.340 -3.329 0.571
H27 0.218 -3.920 -1.098
H28 2.586 -3.622 -1.415
H29 3.307 -2.027 -1.170
H30 2.790 -2.990 0.229

O=C(O)c1cccc(/C=C/C(F)F)c1

C9=C10 E: C8 and C11 on opposite sides

atom x y z
O1 1.386 -1.030 -3.536
C2 1.514 0.089 -3.109
O3 2.120 1.067 -3.813
C4 1.037 0.546 -1.780
C5 1.231 1.850 -1.335
C6 0.762 2.217 -0.077
C7 0.103 1.297 0.722
C8 -0.101 -0.017 0.282
C9 -0.800 -1.025 1.086
C10 -1.401 -0.827 2.262
C11 -2.075 -1.937 2.979
F12 -3.381 -1.627 3.206
F13 -1.510 -2.119 4.206
C14 0.377 -0.380 -0.974
H15 2.388 0.664 -4.648
H16 1.744 2.562 -1.963
H17 0.911 3.226 0.278
H18 -0.250 1.601 1.697
H19 -0.825 -2.023 0.660
H20 -1.433 0.135 2.757
H21 -2.037 -2.885 2.445
H22 0.241 -1.385 -1.347

COP(=O)(OC)OCOC(C)=O

atom x y z
C1 1.560 -1.350 -0.850
O2 0.235 -1.062 -1.321
P3 -0.975 -1.056 -0.331
O4 -2.246 -0.700 -0.936
O5 -0.856 -2.469 0.345
C6 -1.847 -2.844 1.312
O7 -0.546 -0.103 0.878
C8 -0.947 1.248 0.858
O9 -0.316 1.955 -0.189
C10 0.994 2.259 0.011
C11 1.559 2.942 -1.194
O12 1.584 1.991 1.021
H13 2.215 -1.243 -1.707
H14 1.606 -2.368 -0.472
H15 1.843 -0.650 -0.067
H16 -1.690 -3.895 1.521
H17 -1.713 -2.260 2.221
H18 -2.843 -2.685 0.906
H19 -2.010 1.323 0.652
H20 -0.663 1.661 1.821
H21 0.947 3.802 -1.451
H22 2.580 3.246 -0.993
H23 1.529 2.255 -2.037

O/C(=C/[SiH3])COC(F)(F)F

C2=C3 E: O1 and Si4 on opposite sides

atom x y z
O1 2.626 -0.394 -0.709
C2 1.424 0.012 -0.211
C3 1.245 1.044 0.620
Si4 -0.315 1.723 1.370
C5 0.384 -0.904 -0.772
O6 -0.882 -0.520 -0.244
C7 -1.922 -1.261 -0.655
F8 -2.084 -1.215 -1.981
F9 -1.789 -2.549 -0.328
F10 -3.013 -0.791 -0.082
H11 3.312 0.184 -0.364
H12 2.157 1.570 0.897
H13 -1.270 2.214 0.362
H14 -0.988 0.768 2.267
H15 0.122 2.878 2.183
H16 0.378 -0.826 -1.860
H17 0.615 -1.931 -0.491

C=C(CO)CO/C=C/Br

C7=C8 E: O6 and Br9 on opposite sides

atom x y z
C1 1.516 -0.922 -1.194
C2 0.942 0.013 -0.438
C3 0.542 1.360 -0.975
O4 0.961 2.425 -0.136
C5 0.689 -0.208 1.027
O6 -0.520 0.412 1.475
C7 -1.685 -0.177 1.111
C8 -1.829 -1.249 0.333
Br9 -3.553 -1.917 -0.023
H10 1.769 -0.729 -2.226
H11 1.753 -1.901 -0.798
H12 -0.542 1.388 -1.113
H13 1.007 1.521 -1.945
H14 0.377 2.434 0.626
H15 1.466 0.280 1.610
H16 0.674 -1.271 1.273
H17 -2.535 0.332 1.540
H18 -1.033 -1.789 -0.148

OCCC(O)(O)CC1CCC1

atom x y z
O1 1.569 3.199 0.071
C2 2.350 2.000 0.146
C3 1.420 0.818 -0.018
C4 0.379 0.696 1.091
O5 -0.549 1.748 1.056
O6 1.113 0.730 2.306
C7 -0.425 -0.595 1.015
C8 -1.210 -0.808 -0.261
C9 -2.153 -2.032 -0.312
C10 -1.785 -2.203 -1.801
C11 -0.517 -1.367 -1.530
H12 2.117 3.939 0.336
H13 2.856 1.942 1.109
H14 3.094 1.995 -0.652
H15 2.024 -0.091 -0.034
H16 0.900 0.892 -0.973
H17 -0.053 2.553 0.857
H18 0.464 0.773 3.013
H19 0.256 -1.432 1.180
H20 -1.125 -0.572 1.857
H21 -1.766 0.098 -0.509
H22 -3.199 -1.882 -0.050
H23 -1.748 -2.850 0.286
H24 -1.660 -3.213 -2.183
H25 -2.480 -1.664 -2.443
H26 -0.196 -0.666 -2.297
H27 0.325 -2.006 -1.259

Clc1ccc(CSCc2ccccc2)cc1

atom x y z
Cl1 2.657 -4.474 1.819
C2 1.646 -3.068 1.783
C3 0.355 -3.142 2.295
C4 -0.451 -2.014 2.262
C5 0.017 -0.811 1.730
C6 -0.861 0.408 1.699
S7 -2.421 0.163 0.813
C8 -1.769 -0.205 -0.837
C9 -0.949 0.909 -1.428
C10 -1.479 2.193 -1.559
C11 -0.721 3.217 -2.111
C12 0.584 2.972 -2.535
C13 1.120 1.697 -2.406
C14 0.355 0.672 -1.856
C15 1.312 -0.763 1.224
C16 2.135 -1.886 1.247
H17 -0.006 -4.072 2.708
H18 -1.463 -2.069 2.641
H19 -0.329 1.251 1.256
H20 -1.164 0.697 2.706
H21 -2.658 -0.397 -1.440
H22 -1.190 -1.127 -0.795
H23 -2.485 2.388 -1.213
H24 -1.145 4.206 -2.208
H25 1.175 3.770 -2.960
H26 2.131 1.499 -2.732
H27 0.775 -0.322 -1.755
H28 1.686 0.160 0.801
H29 3.139 -1.849 0.852